Enthalpies of isomers, calculated (isolated molecules, 298.15 K)

**C11H15ClN2O (±1 kJ/mol)**

isomer: ΔH relative to the lowest isomer listed (kJ/mol)
- Cl[C@H]1COCCC[C@@H]1/C=N/c1cc[nH]c1: 0.0
- Cl[C@H]1COCCC[C@H]1/C=N/c1cc[nH]c1: 0.9
- Cl[C@H]1COCCC[C@@H]1/C=N\c1cc[nH]c1: 14.1
- Cl[C@H]1COCCC[C@H]1/C=N\c1cc[nH]c1: 23.7

**C8H10F2O2 (±0.9 kJ/mol)**

- CC(=O)C[C@H](C=O)/C=C/C(F)F: 0.0
- CC(=O)C[C@H](C=O)/C=C\C(F)F: 4.4

**C6H7ClN2OS (±2 kJ/mol)**

- CCc1snc(Cl)c1/C=N/O: 0.0
- CO/N=C(\Cl)c1nscc1C: 40.6

**C5H6O2 (±1.4 kJ/mol)**

- C=C=CC(=O)OC: 0.0
- C=C=COC(C)=O: 6.3
- CC(=O)C=C=CO: 30.6
- O=CC=C=CCO: 56.4
- COC=C=CC=O: 94.6
- OC=C=C[C@H]1CO1: 158.3

**C15H19NO3 (±1.2 kJ/mol)**

- COC1(/C=C/c2ccccc2[N+](=O)[O-])CCCCC1: 0.0
- COC1(/C=C\c2ccccc2[N+](=O)[O-])CCCCC1: 16.5

**C9H9N3O (±2 kJ/mol)**

- NC(=O)/N=C/C=C/c1ccncc1: 0.0
- NC(=O)/C=C\C=N\c1ccncc1: 34.8
- N#C[C@](N)(C=O)Cc1ccncc1: 61.8
- N#CC[C@](N)(C#N)Cc1ccco1: 91.9
- N#Cc1ccc(C/C(N)=N/O)cc1: 100.2
- Cc1ccc(CC(=O)N=[N+]=[N-])cc1: 100.8
- [N-]=[N+]=CC(=O)Cc1ccc(N)cc1: 103.0
- COc1ccc(-c2cnn[nH]2)cc1: 108.7
- COc1ccc(-n2ccnn2)cc1: 132.4
- N#CC/C(Cc1ccncc1)=N\O: 160.2
- [N-]=[N+]=NCC(=O)Cc1ccccc1: 165.1
- COc1ccc(/C=C\N=[N+]=[N-])cc1: 233.3